**Geometry, calculated (gas phase, Å, at the energy minimum)**

18
C8H5NO4
C 1.2163 1.4567 -0.5267
O -1.2858 -1.5860 0.5910
O 3.4820 -0.2858 1.5819
C -2.2444 -0.0939 -0.8275
N 3.0805 0.5800 0.8162
C -0.8922 0.3238 -0.5766
C -2.3972 -1.2264 -0.1040
C -0.0870 1.3858 -0.9941
H 1.3401 -1.3320 1.4603
H -2.9908 0.3677 -1.4461
H -3.2227 -2.7372 0.6402
H -0.4653 2.1396 -1.6683
C -0.3485 -0.6253 0.2996
C 0.9360 -0.5934 0.7878
O -3.4475 -2.0308 0.0270
O 3.7524 1.5208 0.4187
C 1.6990 0.4796 0.3436
H 1.8753 2.2568 -0.8230

Structure: O=[N+]([O-])c1ccc2cc(O)oc2c1

29
C15H12O2
C -1.6379 1.4606 0.2318
H -3.5723 2.6388 0.3352
C -1.4933 0.0808 0.0734
H 3.0729 1.1763 -1.1528
H 5.3080 0.1494 -1.2602
H 5.7308 -2.0289 -0.1616
O -2.7158 -0.5208 -0.0064
H -5.7052 0.9023 0.1953
C 0.7464 1.6204 0.2589
H -4.7957 -1.1653 -1.4804
C 4.5145 -0.3489 -0.7211
C -0.4869 2.2460 0.3279
C -3.6454 0.4890 0.0998
C 4.7519 -1.5743 -0.1085
C -0.2733 -0.5659 0.0027
H 1.6463 2.2117 0.3539
C 2.2112 -0.3956 0.0284
C -5.0592 0.0482 0.0111
H -0.2112 -1.6343 -0.1449
C 0.8709 0.2259 0.0973
H -5.2571 -0.7058 0.7778
H 3.8979 -3.1598 1.0597
C -3.0580 1.6983 0.2438
C 2.4620 -1.6264 0.6411
H -0.5524 3.3167 0.4598
O -5.3970 -0.4459 -1.2756
H 1.6718 -2.1161 1.1942
C 3.2557 0.2349 -0.6531
C 3.7204 -2.2113 0.5727

Structure: OCc1cc2ccc(-c3ccccc3)cc2o1

19
C9H7ClO2
C 2.7458 0.8190 0.2225
H 3.7449 -0.0543 -1.4587
O -3.2507 -0.9498 1.6755
H 1.5432 1.6055 1.8355
H -2.7424 -0.4962 2.3517
C 1.5694 1.0265 0.9258
C -3.0544 -0.2627 0.4507
C -1.6262 -0.2052 0.0515
C 2.7960 0.0702 -0.9596
H 1.6865 -1.0820 -2.3860
H -3.6078 -0.8111 -0.3067
C 0.4396 0.4419 0.3797
C 0.4391 -0.3144 -0.7946
H -1.3341 -1.3382 -1.7684
C 1.6440 -0.5020 -1.4754
O -0.8169 0.5188 0.8995
Cl 4.2124 1.5114 0.8305
C -0.9280 -0.7285 -0.9805
H -3.4604 0.7511 0.5070

Structure: OCc1cc2ccc(Cl)cc2o1

19
C9H7FO2
O 0.1572 0.9371 0.9181
C -0.5163 0.5146 -0.1861
H 1.3501 -2.1100 0.5597
O 2.7987 1.1440 2.2438
F -2.8991 1.2823 -2.7235
C -0.1543 -0.7949 -0.5122
C 0.8224 -1.1763 0.4766
C -1.6740 -0.6858 -2.3587
C -1.4385 1.2645 -0.8976
H 1.1819 0.4337 3.3322
H -0.4903 -2.4146 -1.9034
C 0.9666 -0.1137 1.2982
C -1.9952 0.6182 -1.9837
C -0.7464 -1.4041 -1.6205
H -2.1597 -1.1116 -3.2233
H -1.7121 2.2742 -0.6355
H 2.3462 1.9494 1.9836
H 2.3483 -0.7585 2.7461
C 1.8145 0.1516 2.4862

Structure: OCc1cc2ccc(F)cc2o1

19
C9H7BrO2
C -0.0969 0.1393 -1.2776
O -1.1568 0.9775 2.1264
C 1.4201 -0.7935 0.3907
C -0.5024 0.5033 1.0208
C -0.4469 0.3159 -2.7312
Br -1.0608 1.0295 4.8551
H 1.3708 -0.6288 3.5054
H -1.3889 0.8641 -2.8171
H 2.3029 -1.3657 0.6376
H 1.6397 -1.0348 -1.7228
C -0.4251 0.5396 3.1884
C 0.6266 -0.2252 1.3937
H 0.3227 0.8972 -3.2376
O -0.5057 -0.9148 -3.4368
H -1.1223 -1.4875 -2.9757
H -1.7851 1.2701 -0.5332
C 1.0482 -0.6017 -0.9280
C 0.6574 -0.1871 2.8338
C -0.8974 0.7025 -0.2917

Structure: OCc1ccc2cc(Br)oc2c1

26
C12H12O2
H -0.3323 2.3422 0.2666
H 0.5414 -0.8659 3.5112
H 1.2000 -2.4414 4.1603
H -0.9294 -1.4426 -2.9466
C -1.6129 3.0786 -2.0412
H -3.3925 2.6840 -1.3733
C -1.0852 1.7227 -1.6647
C -1.2459 0.6444 -2.5541
C 0.8567 -1.4824 0.8656
H 2.7457 -0.3424 2.4795
H 3.4350 -1.9104 3.1150
C 1.2424 -1.6783 3.3991
C -0.0278 0.2477 -0.1465
O -3.0311 3.0998 -2.1590
H -1.7372 0.8274 -3.5003
C 0.4145 -1.9561 -0.3246
O 0.6004 -0.1394 1.0021
C -0.1735 -0.8362 -1.0124
C 2.5679 -1.3635 2.7791
H -1.2416 3.3753 -3.0209
H -1.2733 3.8208 -1.3136
C -0.4673 1.5290 -0.4334
C -0.7996 -0.6296 -2.2462
H 1.7131 -3.1819 1.8348
H 0.4982 -2.9734 -0.6646
C 1.5345 -2.1284 1.9883

Structure: OCc1ccc2cc(C3CC3)oc2c1